Computed reaction energies (isolated molecules, 298.15 K, ±0.03 eV)

reaction: reaction enthalpy (eV) | ΔG (eV)
- CC + O=CNc1cc(Br)on1 ⇌ CC(=O)Nc1cc(Br)on1 + C: -0.405 | -0.399
- CC(=O)O + N#Cc1cc(N)on1 ⇌ CC(=O)Nc1cc(C#N)no1 + O: -0.005 | 0.050
- CC + O=CNc1cc(C(=O)O)no1 ⇌ CC(=O)Nc1cc(C(=O)O)no1 + C: -0.467 | -0.456